Tautomeric equilibria (computed, gas phase, 298.15 K, machine-learned potential, ±0.7 kcal/mol)

tautomer A                  tautomer B                  ΔH (A to B) (kcal/mol)  ΔG (A to B) (kcal/mol)  B at equilibrium (%)
CC(=O)OCOC(=N)Cc1ccc(N)cc1  C=C(O)OCOC(=N)Cc1ccc(N)cc1  26.2                    27.4                    <1